# Vibrations, calculated (isolated molecules, harmonic)

## Cc1ccc(C)c(OCCl)c1S, C9H11ClOS

Frequencies (harmonic, cm-1): 38, 72, 104, 135, 165, 169, 199, 234, 251, 267, 292, 313, 364, 408, 434, 462, 523, 543, 587, 634, 715, 740, 760, 817, 837, 916, 956, 970, 1019, 1030, 1049, 1060, 1065, 1116, 1170, 1188, 1275, 1285, 1301, 1315, 1364, 1414, 1420, 1431, 1489, 1489, 1498, 1505, 1508, 1520, 1613, 1649, 2736, 3031, 3037, 3092, 3104, 3109, 3130, 3134, 3175, 3190, 3192
Zero-point energy: 112.4 kcal/mol
Entropy at 298.15 K (vibrations below 60 cm^-1 counted as 60): 465.7 J/(mol K)
Rotational constants (GHz): 0.868, 0.650, 0.427

## Cc1ccc(/C=C/NCOc2nnsn2)c(C)c1, C12H14N4OS

Frequencies (harmonic, cm-1): 16, 24, 30, 51, 63, 77, 124, 141, 162, 181, 206, 255, 270, 293, 301, 345, 376, 400, 451, 468, 487, 536, 551, 563, 570, 597, 617, 667, 706, 730, 734, 762, 819, 835, 851, 860, 872, 894, 925, 948, 964, 968, 1005, 1018, 1035, 1059, 1062, 1066, 1113, 1136, 1181, 1197, 1222, 1259, 1285, 1303, 1315, 1322, 1346, 1359, 1376, 1415, 1417, 1425, 1443, 1493, 1495, 1496, 1498, 1506, 1533, 1541, 1558, 1614, 1662, 1706, 3032, 3036, 3093, 3102, 3103, 3125, 3125, 3156, 3167, 3169, 3179, 3185, 3186, 3622
Zero-point energy: 157.9 kcal/mol
Entropy at 298.15 K (vibrations below 60 cm^-1 counted as 60): 561.6 J/(mol K)
Rotational constants (GHz): 0.889, 0.151, 0.140

## Cc1ccc(/C=C/c2cccnn2)nc1CCCc1cnoc1, C18H18N4O

Frequencies (harmonic, cm-1): 23, 29, 39, 46, 56, 62, 85, 100, 109, 131, 169, 171, 212, 232, 257, 270, 309, 331, 345, 356, 374, 409, 448, 470, 514, 517, 527, 581, 601, 638, 639, 650, 655, 680, 732, 765, 777, 793, 814, 816, 842, 848, 871, 882, 900, 902, 909, 932, 964, 967, 977, 992, 1012, 1014, 1021, 1037, 1040, 1051, 1063, 1069, 1093, 1119, 1126, 1140, 1161, 1176, 1188, 1198, 1205, 1212, 1222, 1244, 1280, 1284, 1286, 1314, 1328, 1339, 1352, 1375, 1386, 1419, 1427, 1431, 1438, 1469, 1479, 1484, 1489, 1494, 1497, 1499, 1507, 1590, 1613, 1625, 1634, 1659, 1693, 3029, 3038, 3040, 3059, 3071, 3087, 3102, 3112, 3127, 3174, 3182, 3183, 3192, 3194, 3198, 3211, 3238, 3267
Zero-point energy: 207.3 kcal/mol
Entropy at 298.15 K (vibrations below 60 cm^-1 counted as 60): 618.7 J/(mol K)
Rotational constants (GHz): 0.372, 0.174, 0.124

## Cc1ccc(/C=C\c2cccnn2)nc1CCCc1cnoc1, C18H18N4O

Frequencies (harmonic, cm-1): 22, 30, 36, 47, 60, 72, 82, 100, 128, 151, 169, 188, 209, 234, 258, 288, 315, 329, 345, 373, 397, 436, 446, 480, 485, 516, 558, 572, 605, 632, 635, 642, 667, 688, 726, 761, 770, 785, 791, 824, 836, 848, 863, 876, 892, 898, 902, 932, 942, 970, 971, 987, 999, 1013, 1024, 1026, 1030, 1054, 1060, 1061, 1076, 1113, 1123, 1143, 1165, 1176, 1188, 1190, 1201, 1215, 1240, 1258, 1273, 1274, 1286, 1295, 1315, 1370, 1382, 1385, 1395, 1408, 1413, 1419, 1442, 1471, 1478, 1481, 1492, 1496, 1498, 1501, 1508, 1594, 1616, 1623, 1635, 1661, 1684, 3032, 3036, 3040, 3050, 3074, 3092, 3101, 3103, 3125, 3166, 3176, 3184, 3190, 3208, 3208, 3227, 3238, 3263
Zero-point energy: 207.3 kcal/mol
Entropy at 298.15 K (vibrations below 60 cm^-1 counted as 60): 611.1 J/(mol K)
Rotational constants (GHz): 0.475, 0.179, 0.162

## Cc1ccc(/C=C/c2csc(O)c2)c2c1OCC2, C15H14O2S

Frequencies (harmonic, cm-1): 21, 40, 53, 90, 97, 140, 143, 164, 181, 220, 231, 240, 254, 269, 312, 343, 366, 419, 497, 515, 519, 534, 553, 581, 594, 612, 643, 672, 716, 722, 734, 752, 789, 799, 814, 868, 875, 876, 954, 956, 975, 981, 986, 1019, 1041, 1063, 1078, 1102, 1139, 1163, 1189, 1204, 1216, 1225, 1239, 1256, 1298, 1310, 1322, 1340, 1356, 1357, 1393, 1420, 1453, 1460, 1487, 1495, 1502, 1517, 1528, 1543, 1599, 1623, 1666, 1684, 3034, 3040, 3048, 3098, 3105, 3130, 3136, 3148, 3170, 3187, 3196, 3214, 3245, 3840
Zero-point energy: 158.7 kcal/mol
Entropy at 298.15 K (vibrations below 60 cm^-1 counted as 60): 543.3 J/(mol K)
Rotational constants (GHz): 1.060, 0.145, 0.129